Isomers (calculated, isolated molecules, 298.15 K)

C5H11BN2O5 (±2 kJ/mol)

{"isomer": "N[C@@H](CC(=O)O)C(=O)NCB(O)O", "delta_h_relative_to_the_lowest_isomer_listed_kj_per_mol": 0}
{"isomer": "CC(=O)O[C@@H](N)C(=O)NCB(O)O", "delta_h_relative_to_the_lowest_isomer_listed_kj_per_mol": 30}
{"isomer": "COC(=O)CNC(=O)[C@@H](N)B(O)O", "delta_h_relative_to_the_lowest_isomer_listed_kj_per_mol": 55}

C5H13BN2O2 (±0.8 kJ/mol)

{"isomer": "C[C@@H]1NCNC[C@@H]1B(O)O", "delta_h_relative_to_the_lowest_isomer_listed_kj_per_mol": 0}
{"isomer": "C[C@@H]1NCNC[C@H]1B(O)O", "delta_h_relative_to_the_lowest_isomer_listed_kj_per_mol": 12}

C7H11NO2 (±1.9 kJ/mol)

{"isomer": "CC(=O)N1C[C@@H](C)CC1=O", "delta_h_relative_to_the_lowest_isomer_listed_kj_per_mol": 0}
{"isomer": "NC(=O)C1CCC(=O)CC1", "delta_h_relative_to_the_lowest_isomer_listed_kj_per_mol": 19}
{"isomer": "CC(=O)[C@@H]1CC(=O)N(C)C1", "delta_h_relative_to_the_lowest_isomer_listed_kj_per_mol": 56}
{"isomer": "CC(=O)O[C@@H](C)CCC#N", "delta_h_relative_to_the_lowest_isomer_listed_kj_per_mol": 60}
{"isomer": "CC[C@@H](CC#N)OC(C)=O", "delta_h_relative_to_the_lowest_isomer_listed_kj_per_mol": 64}
{"isomer": "CC(=O)NCC(=O)C1CC1", "delta_h_relative_to_the_lowest_isomer_listed_kj_per_mol": 120}
{"isomer": "C=C(C)CC(=N)C(=O)OC", "delta_h_relative_to_the_lowest_isomer_listed_kj_per_mol": 163}
{"isomer": "CC/N=C/C=C/C(=O)OC", "delta_h_relative_to_the_lowest_isomer_listed_kj_per_mol": 171}
{"isomer": "O=CCN(C=O)CC1CC1", "delta_h_relative_to_the_lowest_isomer_listed_kj_per_mol": 207}
{"isomer": "CN(C)[C@@H](C=O)/C=C/C=O", "delta_h_relative_to_the_lowest_isomer_listed_kj_per_mol": 261}
{"isomer": "C#CCCC(=N)OCCO", "delta_h_relative_to_the_lowest_isomer_listed_kj_per_mol": 299}
{"isomer": "C=C[C@@H]1CCC[C@H]1ON=O", "delta_h_relative_to_the_lowest_isomer_listed_kj_per_mol": 395}